Conformers of C=C[C@H](COC)OC(=O)CC(=C)C (calculated, isolated molecules, atoms numbered as in the SMILES, hydrogens last, machine-learned potential, ±0.4 kJ/mol)

conformer,shape,ΔE (kJ/mol)
1,C1-C2-C3-C4 -125°; C2-C3-C4-O5 174°; C3-C4-O5-C6 178°; C2-C3-O7-C8 -96°; C3-O7-C8-O9 3°,0.0
2,C1-C2-C3-C4 123°; C2-C3-C4-O5 63°; C3-C4-O5-C6 179°; C2-C3-O7-C8 -152°; C3-O7-C8-O9 -2°,1.7
3,C1-C2-C3-C4 -10°; C2-C3-C4-O5 -178°; C3-C4-O5-C6 -78°; C2-C3-O7-C8 -138°; C3-O7-C8-O9 6°,2.6
4,C1-C2-C3-C4 -132°; C2-C3-C4-O5 -47°; C3-C4-O5-C6 -80°; C2-C3-O7-C8 -84°; C3-O7-C8-O9 -6°,3.1
5,C1-C2-C3-C4 -118°; C2-C3-C4-O5 -52°; C3-C4-O5-C6 -178°; C2-C3-O7-C8 -153°; C3-O7-C8-O9 -2°,3.5